Conformers, calculated (isolated molecules, atoms numbered as in the SMILES, hydrogens last, from a machine-learned potential, ±0.4 kJ/mol):

C#C[P@H]COC

conformer	shape	relative energy (kJ/mol)
1	C2-P3-C4-O5 -57°; P3-C4-O5-C6 177°	0.00
2	C2-P3-C4-O5 -39°; P3-C4-O5-C6 -66°	0.84
3	C2-P3-C4-O5 -179°; P3-C4-O5-C6 -79°	0.89
4	C2-P3-C4-O5 -75°; P3-C4-O5-C6 72°	1.99
5	C2-P3-C4-O5 100°; P3-C4-O5-C6 -69°	2.30

C#C[P@H]Cc1ccc(OC)cc1

conformer	shape	relative energy (kJ/mol)
1	C2-P3-C4-C5 -54°; P3-C4-C5-C6 95°; C7-C8-O9-C10 -2°	0.00
2	C2-P3-C4-C5 -55°; P3-C4-C5-C6 -89°; C7-C8-O9-C10 -1°	0.41
3	C2-P3-C4-C5 -166°; P3-C4-C5-C6 92°; C7-C8-O9-C10 -179°	0.58
4	C2-P3-C4-C5 72°; P3-C4-C5-C6 -97°; C7-C8-O9-C10 -180°	1.41

C1CC(C[P@H][C@H]2CO2)C1

conformer	shape	relative energy (kJ/mol)
1	C2-C3-C4-P5 64°; C3-C4-P5-C6 51°; C4-P5-C6-C7 -140°	0.00
2	C2-C3-C4-P5 72°; C3-C4-P5-C6 -79°; C4-P5-C6-C7 -124°	1.01
3	C2-C3-C4-P5 -175°; C3-C4-P5-C6 165°; C4-P5-C6-C7 -130°	1.94
4	C2-C3-C4-P5 -170°; C3-C4-P5-C6 -78°; C4-P5-C6-C7 -127°	2.79
5	C2-C3-C4-P5 62°; C3-C4-P5-C6 170°; C4-P5-C6-C7 -131°	3.26

C1CC(C[P@H][C@@H]2CO2)C1

conformer	shape	relative energy (kJ/mol)
1	C2-C3-C4-P5 168°; C3-C4-P5-C6 47°; C4-P5-C6-C7 145°	0.00
2	C2-C3-C4-P5 -66°; C3-C4-P5-C6 -76°; C4-P5-C6-C7 158°	0.14
3	C2-C3-C4-P5 74°; C3-C4-P5-C6 -80°; C4-P5-C6-C7 165°	0.41
4	C2-C3-C4-P5 -176°; C3-C4-P5-C6 170°; C4-P5-C6-C7 152°	1.24
5	C2-C3-C4-P5 -73°; C3-C4-P5-C6 -77°; C4-P5-C6-C7 157°	4.05